Conformers of CC(=O)Nc1cnnc(O[C@H](CN)Sc2cccc(O)c2)n1 (calculated, gas phase, atoms numbered as in the SMILES, hydrogens last, ±0.1 kcal/mol)

conformer: shape | energy above the lowest (kcal/mol)
1: C1-C2-N4-C5 175°; C2-N4-C5-C6 3°; N8-C9-O10-C11 -175°; C9-O10-C11-C12 -166°; O10-C11-C12-N13 172° | 0.00
2: C1-C2-N4-C5 178°; C2-N4-C5-C6 -2°; N8-C9-O10-C11 9°; C9-O10-C11-C12 -161°; O10-C11-C12-N13 62° | 1.69
3: C1-C2-N4-C5 -178°; C2-N4-C5-C6 1°; N8-C9-O10-C11 12°; C9-O10-C11-C12 -161°; O10-C11-C12-N13 62° | 2.45
4: C1-C2-N4-C5 -177°; C2-N4-C5-C6 -1°; N8-C9-O10-C11 15°; C9-O10-C11-C12 -164°; O10-C11-C12-N13 176° | 2.53
5: C1-C2-N4-C5 -179°; C2-N4-C5-C6 0°; N8-C9-O10-C11 12°; C9-O10-C11-C12 -97°; O10-C11-C12-N13 -59° | 3.51